# Bonds broken and formed, computed (isolated molecules, 298.15 K, bond dissociation enthalpies in kJ/mol, machine-learned potential, ±2 kJ/mol)

CP(C)c1nnon1 + Cl (hydrogen chloride) -> CP(CCl)c1nnon1 + [H][H] (hydrogen); broken C-H in CP(C)c1nnon1 416, Cl-H in Cl (hydrogen chloride) 431; formed C-Cl in CP(CCl)c1nnon1 331, H-H in [H][H] (hydrogen) 435; ΔH 847 - 766 = 81 kJ/mol